Conformers (calculated, gas phase, atoms numbered as in the SMILES, hydrogens last, machine-learned potential, ±0.004 eV):

NCOC(=O)[C@]1(N)[C@@H](NC(=O)CO)CCN[C@@H]1Cl:

conformer	shape	ΔE (eV)
1	H19-N1-C2-O3 58°; N1-C2-O3-C4 71°; C2-O3-C4-O5 5°; O3-C4-C6-N7 -52°; C4-C6-N7-H23 -97°; C4 on C6 equatorial; N7 on C6 axial; N9 on C8 equatorial; Cl18 on C17 axial; hydrogen bond N7-H···O11 1.99 Å; hydrogen bond N9-H···O13 2.14 Å	0.000
2	H19-N1-C2-O3 -101°; N1-C2-O3-C4 -180°; C2-O3-C4-O5 4°; O3-C4-C6-N7 79°; C4-C6-N7-H23 -93°; C4 on C6 equatorial; N7 on C6 axial; N9 on C8 equatorial; Cl18 on C17 axial; hydrogen bond N7-H···O11 2.04 Å; hydrogen bond N9-H···O13 2.09 Å; hydrogen bond O13-H···N1 2.01 Å	0.067
3	H19-N1-C2-O3 -95°; N1-C2-O3-C4 72°; C2-O3-C4-O5 0°; O3-C4-C6-N7 -59°; C4-C6-N7-H23 -89°; C4 on C6 equatorial; N7 on C6 axial; N9 on C8 equatorial; Cl18 on C17 axial; hydrogen bond N7-H···O11 2.18 Å; hydrogen bond N9-H···O13 2.14 Å	0.114
4	H19-N1-C2-O3 -114°; N1-C2-O3-C4 178°; C2-O3-C4-O5 1°; O3-C4-C6-N7 18°; C4-C6-N7-H23 -48°; C4 on C6 axial; N7 on C6 equatorial; N9 on C8 axial; Cl18 on C17 equatorial; hydrogen bond N9-H···N7 2.13 Å; hydrogen bond O13-H···O11 1.99 Å; hydrogen bond N16-H···O5 2.22 Å	0.210
5	H19-N1-C2-O3 122°; N1-C2-O3-C4 179°; C2-O3-C4-O5 4°; O3-C4-C6-N7 -53°; C4-C6-N7-H23 -96°; C4 on C6 equatorial; N7 on C6 axial; N9 on C8 equatorial; Cl18 on C17 axial; hydrogen bond N7-H···O11 2.01 Å; hydrogen bond N9-H···O13 2.15 Å	0.214

O=C1C=CC(=O)C(Cc2ccccc2)=C1:

conformer	shape	ΔE (eV)
1	C5-C7-C8-C9 180°; C7-C8-C9-C10 -89°	0.000
2	C5-C7-C8-C9 -79°; C7-C8-C9-C10 97°	0.017

O=C(C/N=N/c1ccccn1)c1ncc(Br)c(Sc2c[nH]cn2)n1:

conformer	shape	ΔE (eV)
1	O1-C2-C3-N4 112°; C2-C3-N4-N5 163°; N4-N5-C6-C7 -24°; O1-C2-C12-N13 -9°; C15-C17-S18-C19 -179°; hydrogen bond N21-H···N11 2.13 Å	0.000
2	O1-C2-C3-N4 -132°; C2-C3-N4-N5 -151°; N4-N5-C6-C7 -15°; O1-C2-C12-N13 26°; C15-C17-S18-C19 176°	0.149
3	O1-C2-C3-N4 9°; C2-C3-N4-N5 -123°; N4-N5-C6-C7 -35°; O1-C2-C12-N13 -6°; C15-C17-S18-C19 173°	0.252
4	O1-C2-C3-N4 12°; C2-C3-N4-N5 -111°; N4-N5-C6-C7 -34°; O1-C2-C12-N13 173°; C15-C17-S18-C19 175°	0.269
5	O1-C2-C3-N4 -11°; C2-C3-N4-N5 110°; N4-N5-C6-C7 31°; O1-C2-C12-N13 175°; C15-C17-S18-C19 174°	0.271